A distorted molecule: calculated positions (nm) and forces (kJ/mol/nm, ±9); atoms in the order of the SMILES, hydrogens last

## COC(=O)C1=C[C@H](C(=O)O)C1

Energy above the relaxed shape: 339.0 kJ/mol

19
positions, forces
C -0.3302 0.1469 0.1116 4435 2220 1657
O -0.2030 0.0572 0.0942 -1910 1633 -300
C -0.1378 0.0880 -0.0168 -3814 7676 -3267
O -0.1712 0.2002 -0.0946 1617 -5899 3832
C -0.0285 0.0100 -0.0439 2976 -3483 755
C 0.0193 -0.0896 0.0357 2335 -94 -1875
C 0.1486 -0.1170 -0.0561 -3075 967 -1686
C 0.2850 -0.0857 -0.0036 -6009 -6699 548
O 0.3413 0.0119 -0.0163 4057 4034 171
O 0.3040 -0.2079 0.0660 6091 2912 1056
C 0.0878 -0.0055 -0.1419 -2503 2397 -1641
H -0.3911 0.1253 0.0309 -1043 225 -1512
H -0.2941 0.2641 0.1344 -1010 -3168 -1309
H -0.3669 0.1129 0.2035 -634 -720 1077
H -0.0012 -0.1423 0.1233 -743 -343 1327
H 0.1407 -0.2103 -0.1153 395 191 860
H 0.4060 -0.1883 0.0985 -3285 -1359 -534
H 0.0415 -0.0176 -0.2462 1276 -425 1209
H 0.1351 0.0918 -0.1388 844 -63 -371